# Calculated conformers of N[C@H]1CCC[C@]23OCCC[C@H]2C[C@H](O)[C@@H]13 (gas phase, atoms numbered as in the SMILES, hydrogens last, ±0.1 kcal/mol)

conformer,shape,ΔE (kcal/mol)
1,H16-N1-C2-C3 51°; C12-C13-O14-H35 165°; N1 on C2 axial; O7 on C6 axial; C11 on C6 equatorial; C13 on C15 equatorial; C5 on C6 axial; C15 on C6 equatorial; C12 on C11 axial; hydrogen bond N1-H···O7 2.13 Å,0.00
2,H16-N1-C2-C3 -82°; C12-C13-O14-H35 72°; N1 on C2 axial; O7 on C6 axial; C11 on C6 equatorial; C13 on C15 equatorial; C5 on C6 axial; C15 on C6 equatorial; C12 on C11 axial; hydrogen bond N1-H···O7 2.12 Å,1.09
3,H16-N1-C2-C3 55°; C12-C13-O14-H35 -57°; N1 on C2 axial; O7 on C6 axial; C11 on C6 equatorial; C13 on C15 equatorial; C5 on C6 axial; C15 on C6 equatorial; C12 on C11 axial; hydrogen bond N1-H···O7 2.13 Å,1.94
4,H16-N1-C2-C3 52°; C12-C13-O14-H35 169°; hydrogen bond N1-H···O7 2.12 Å,3.61